# Computed tautomeric equilibria (isolated molecules, 298.15 K, ±2 kJ/mol)

| tautomer A | tautomer B | ΔH (A to B) (kJ/mol) | ΔG (A to B) (kJ/mol) | B at equilibrium (%) |
| --- | --- | --- | --- | --- |
| C=C(O)N(C)Cc1ccc(C(F)(F)F)cc1 | CC(=O)N(C)Cc1ccc(C(F)(F)F)cc1 | -101 | -105 | >99 |
| C=C(O)N(C)Cc1ccc(C)cc1 | CC(=O)N(C)Cc1ccc(C)cc1 | -101 | -105 | >99 |
| C=C(O)N(C)Cc1ccccc1 | CC(=O)N(C)Cc1ccccc1 | -101 | -105 | >99 |
| CC(=O)NC=C(O)N(C)CB(O)O | CC(=O)NCC(=O)N(C)CB(O)O | -96 | -103 | >99 |
| CC(O)=NC=C(O)N(C)CB(O)O | CC(=O)NCC(=O)N(C)CB(O)O | -137 | -140 | >99 |
| C=C(O)NCC(=O)N(C)CB(O)O | CC(=O)NCC(=O)N(C)CB(O)O | -126 | -128 | >99 |
| CC(O)=NCC(=O)N(C)CB(O)O | CC(=O)NCC(=O)N(C)CB(O)O | -49 | -56 | >99 |
| CC(=O)NC=C(O)N(C)CBr | CC(=O)NCC(=O)N(C)CBr | -68 | -76 | >99 |
| CC(O)=NC=C(O)N(C)CBr | CC(=O)NCC(=O)N(C)CBr | -112 | -117 | >99 |
| C=C(O)NC=C(O)N(C)CBr | CC(=O)NCC(=O)N(C)CBr | -179 | -186 | >99 |
| CC(O)=NCC(=O)N(C)CBr | CC(=O)NCC(=O)N(C)CBr | -50 | -55 | >99 |
| CC(=O)NC=C(O)N(C)CC(C)(C)C | CC(=O)NCC(=O)N(C)CC(C)(C)C | -86 | -93 | >99 |
| C=C(O)NC=C(O)N(C)CC(C)(C)C | CC(=O)NCC(=O)N(C)CC(C)(C)C | -197 | -201 | >99 |
| CC(O)=NCC(=O)N(C)CC(C)(C)C | CC(=O)NCC(=O)N(C)CC(C)(C)C | -49 | -57 | >99 |
| C=C(O)NCC(=O)N(C)CC(C)(C)C | CC(=O)NCC(=O)N(C)CC(C)(C)C | -107 | -111 | >99 |